## Calculated reaction enthalpies from bond strengths (isolated molecules, 298.15 K, bond dissociation enthalpies in kJ/mol, machine-learned potential, ±2 kJ/mol)

CCNC(=O)NCF + ammonia, N → NCF + CCNC(N)=O
Broken: C-N in CCNC(=O)NCF 404.0, N-H in ammonia, N 448.6
Formed: C-N in NCF 401.0, N-H in CCNC(N)=O 448.5
ΔH = 852.6 - 849.5 = 3.1 kJ/mol